# Computed effects of one substituent (gas phase, 298.15 K, machine-learned potential, ±0.6 kcal/mol)

## Bond dissociation enthalpy

{"substituent": "H", "molecule": "CNS(=O)(=O)c1cccc(C#N)c1", "product": "CNS(=O)(=O)c1[c]ccc(C#N)c1 + [H]", "bond_dissociation_enthalpy_kcal_per_mol": 114.1}
{"substituent": "hydroxymethyl", "molecule": "N#Cc1cccc(S(=O)(=O)NCCO)c1", "product": "N#Cc1cc[c]c(S(=O)(=O)NCCO)c1 + [H]", "bond_dissociation_enthalpy_kcal_per_mol": 114.5}
{"substituent": "mercapto", "molecule": "N#Cc1cccc(S(=O)(=O)NCS)c1", "product": "N#Cc1cc[c]c(S(=O)(=O)NCS)c1 + [H]", "bond_dissociation_enthalpy_kcal_per_mol": 114.7}
{"substituent": "ethynyl", "molecule": "C#CCNS(=O)(=O)c1cccc(C#N)c1", "product": "C#CCNS(=O)(=O)c1[c]ccc(C#N)c1 + [H]", "bond_dissociation_enthalpy_kcal_per_mol": 114.7}
{"substituent": "chloro", "molecule": "N#Cc1cccc(S(=O)(=O)NCCl)c1", "product": "N#Cc1cc[c]c(S(=O)(=O)NCCl)c1 + [H]", "bond_dissociation_enthalpy_kcal_per_mol": 114.7}
{"substituent": "cyclopropyl", "molecule": "N#Cc1cccc(S(=O)(=O)NCC2CC2)c1", "product": "N#Cc1cc[c]c(S(=O)(=O)NCC2CC2)c1 + [H]", "bond_dissociation_enthalpy_kcal_per_mol": 114.8}
{"substituent": "fluoro", "molecule": "N#Cc1cccc(S(=O)(=O)NCF)c1", "product": "N#Cc1cc[c]c(S(=O)(=O)NCF)c1 + [H]", "bond_dissociation_enthalpy_kcal_per_mol": 114.9}
{"substituent": "formyl", "molecule": "N#Cc1cccc(S(=O)(=O)NCC=O)c1", "product": "N#Cc1cc[c]c(S(=O)(=O)NCC=O)c1 + [H]", "bond_dissociation_enthalpy_kcal_per_mol": 115.0}

{"substituent": "bromo", "molecule": "COC(=O)CNC(=O)C(N)Br", "product": "[CH2]C(=O)OC + [NH]C(=O)C(N)Br", "bond_dissociation_enthalpy_kcal_per_mol": 93.4}
{"substituent": "ethynyl", "molecule": "C#CC(N)C(=O)NCC(=O)OC", "product": "C#CC(N)C([NH])=O + [CH2]C(=O)OC", "bond_dissociation_enthalpy_kcal_per_mol": 93.4}
{"substituent": "phenyl", "molecule": "COC(=O)CNC(=O)C(N)c1ccccc1", "product": "[CH2]C(=O)OC + [NH]C(=O)C(N)c1ccccc1", "bond_dissociation_enthalpy_kcal_per_mol": 93.7}
{"substituent": "carbamoyl", "molecule": "COC(=O)CNC(=O)C(N)C(N)=O", "product": "[CH2]C(=O)OC + [NH]C(=O)C(N)C(N)=O", "bond_dissociation_enthalpy_kcal_per_mol": 94.0}
{"substituent": "nitro", "molecule": "COC(=O)CNC(=O)C(N)[N+](=O)[O-]", "product": "[CH2]C(=O)OC + [NH]C(=O)C(N)[N+](=O)[O-]", "bond_dissociation_enthalpy_kcal_per_mol": 94.2}
{"substituent": "cyano", "molecule": "COC(=O)CNC(=O)C(N)C#N", "product": "[CH2]C(=O)OC + N#CC(N)C([NH])=O", "bond_dissociation_enthalpy_kcal_per_mol": 94.9}
{"substituent": "methoxycarbonyl", "molecule": "COC(=O)CNC(=O)C(N)C(=O)OC", "product": "[CH2]C(=O)OC + COC(=O)C(N)C([NH])=O", "bond_dissociation_enthalpy_kcal_per_mol": 95.1}
{"substituent": "acetamido", "molecule": "COC(=O)CNC(=O)C(N)NC(C)=O", "product": "[CH2]C(=O)OC + CC(=O)NC(N)C([NH])=O", "bond_dissociation_enthalpy_kcal_per_mol": 96.3}

## Deprotonation enthalpy

{"substituent": "dimethylphosphoryl", "molecule": "CP(C)(=O)CC(=O)CCN", "product": "CP(C)(=O)CC(=O)[CH-]CN", "deprotonation_enthalpy_kcal_per_mol": 350.0}
{"substituent": "acetamido", "molecule": "CC(=O)NCC(=O)CCN", "product": "CC(=O)NCC(=O)[CH-]CN", "deprotonation_enthalpy_kcal_per_mol": 351.1}
{"substituent": "chloro", "molecule": "NCCC(=O)CCl", "product": "NC[CH-]C(=O)CCl", "deprotonation_enthalpy_kcal_per_mol": 353.9}
{"substituent": "fluoro", "molecule": "NCCC(=O)CF", "product": "NC[CH-]C(=O)CF", "deprotonation_enthalpy_kcal_per_mol": 355.1}
{"substituent": "propargyl", "molecule": "C#CCCC(=O)CCN", "product": "C#CCCC(=O)[CH-]CN", "deprotonation_enthalpy_kcal_per_mol": 357.6}
{"substituent": "ethynyl", "molecule": "C#CCC(=O)CCN", "product": "C#CCC(=O)[CH-]CN", "deprotonation_enthalpy_kcal_per_mol": 359.3}
{"substituent": "vinyl", "molecule": "C=CCC(=O)CCN", "product": "C=CCC(=O)[CH-]CN", "deprotonation_enthalpy_kcal_per_mol": 362.4}
{"substituent": "ethyl", "molecule": "CCCC(=O)CCN", "product": "CCCC(=O)[CH-]CN", "deprotonation_enthalpy_kcal_per_mol": 363.6}